Geometry and vibrations, computed (isolated molecules, Å, at the energy minimum):

**CCc1ccc(OP(=O)(O)O)o1, C6H9O5P**

21
CCc1ccc(OP(=O)(O)O)o1 C6H9O5P
C 3.0023 0.9673 -0.9987
C 1.7500 1.7491 -1.3894
C 0.5358 1.2932 -0.6696
C -0.3342 1.8820 0.1854
C -1.3228 0.8967 0.5349
C -0.9471 -0.2091 -0.1427
O -1.4597 -1.4625 -0.2567
P -2.0150 -2.1893 1.0432
O -3.0738 -1.5074 1.7693
O -0.6991 -2.4722 1.8589
O -2.3814 -3.5909 0.4362
O 0.1637 -0.0160 -0.8757
H 3.8646 1.3177 -1.5633
H 2.8701 -0.0936 -1.2014
H 3.2145 1.0851 0.0628
H 1.5843 1.6627 -2.4652
H 1.8792 2.8089 -1.1710
H -0.2879 2.9018 0.5246
H -2.1774 0.9852 1.1798
H -0.8340 -2.3169 2.7974
H -3.3320 -3.6918 0.3413

Frequencies (harmonic, cm-1): 23, 43, 71, 102, 124, 160, 184, 192, 253, 290, 303, 374, 391, 417, 430, 483, 530, 623, 635, 697, 702, 789, 802, 844, 882, 936, 955, 962, 996, 1025, 1035, 1054, 1064, 1093, 1100, 1227, 1246, 1291, 1303, 1343, 1368, 1409, 1420, 1484, 1506, 1515, 1627, 1666, 3042, 3047, 3095, 3125, 3133, 3261, 3284, 3856, 3861
Zero-point energy: 411 kJ/mol
Entropy at 298.15 K (vibrations below 60 cm^-1 counted as 60): 470.3 J/(mol K)
Rotational constants (GHz): 2.024, 0.430, 0.396

**C=C/C=C\C(=O)OC(C)=O, C7H8O3**

18
C=C/C=C\C(=O)OC(C)=O C7H8O3
C 0.2201 -0.7788 3.7181
C 0.1384 -0.3776 2.4423
C 1.2931 -0.4431 1.5666
C 1.3647 -0.0992 0.2668
C 0.2378 0.4181 -0.5239
O -0.8839 0.6400 -0.1489
O 0.6599 0.6577 -1.8035
C -0.2562 0.9602 -2.8178
C -1.5337 0.1785 -2.8378
O 0.0800 1.7545 -3.6384
H 1.1463 -1.1605 4.1277
H -0.6347 -0.7344 4.3762
H -0.7871 0.0025 2.0384
H 2.2028 -0.8190 2.0228
H 2.2976 -0.2015 -0.2664
H -2.2682 0.6835 -2.2169
H -1.8828 0.1420 -3.8646
H -1.3940 -0.8228 -2.4407

Frequencies (harmonic, cm-1): 30, 47, 92, 118, 130, 147, 236, 303, 324, 339, 428, 534, 572, 607, 620, 758, 778, 839, 850, 911, 952, 975, 1004, 1030, 1049, 1074, 1148, 1171, 1212, 1270, 1316, 1405, 1407, 1473, 1482, 1488, 1632, 1685, 1785, 1854, 3075, 3147, 3153, 3160, 3176, 3215, 3224, 3248
Zero-point energy: 362 kJ/mol
Entropy at 298.15 K (vibrations below 60 cm^-1 counted as 60): 427.8 J/(mol K)
Rotational constants (GHz): 4.289, 0.586, 0.537

**FC(F)(F)OC/C=C/Oc1ccccc1, C10H9F3O2**

24
FC(F)(F)OC/C=C/Oc1ccccc1 C10H9F3O2
F 1.8495 2.7508 4.5305
C 0.8757 1.8480 4.3515
F -0.2698 2.5406 4.2780
F 0.8251 1.0790 5.4235
O 1.0770 1.0743 3.2824
C 1.1381 1.7846 2.0214
C 1.4832 0.8002 0.9681
C 0.6291 0.5273 -0.0142
O 0.9768 -0.2857 -1.0471
C -0.0417 -0.9023 -1.7377
C -1.2429 -1.2618 -1.1397
C -2.2137 -1.9021 -1.9064
C -1.9806 -2.1931 -3.2436
C -0.7629 -1.8423 -3.8213
C 0.2092 -1.1945 -3.0732
H 0.1705 2.2462 1.8276
H 1.8962 2.5623 2.1071
H 2.4497 0.3174 0.9995
H -0.3569 0.9743 -0.0770
H -1.4132 -1.0685 -0.0904
H -3.1496 -2.1835 -1.4452
H -2.7365 -2.6930 -3.8309
H -0.5703 -2.0693 -4.8601
H 1.1582 -0.9089 -3.5028

Frequencies (harmonic, cm-1): 18, 22, 36, 77, 89, 142, 168, 213, 239, 298, 341, 420, 428, 440, 458, 498, 554, 607, 620, 625, 627, 696, 704, 770, 823, 839, 855, 892, 913, 965, 982, 984, 1002, 1019, 1044, 1055, 1099, 1154, 1169, 1178, 1185, 1192, 1260, 1265, 1283, 1300, 1319, 1331, 1353, 1363, 1439, 1492, 1523, 1531, 1641, 1648, 1737, 3061, 3115, 3160, 3187, 3194, 3201, 3204, 3210, 3216
Zero-point energy: 463 kJ/mol
Entropy at 298.15 K (vibrations below 60 cm^-1 counted as 60): 489.0 J/(mol K)
Rotational constants (GHz): 1.900, 0.177, 0.168

**CCOC(=O)[C@@]1(N)CCCCN1, C8H16N2O2**

28
CCOC(=O)[C@@]1(N)CCCCN1 C8H16N2O2
C 1.6652 -3.2421 -0.9816
C 0.4981 -3.1559 -0.0271
O -0.0328 -1.8159 0.0163
C 0.6123 -0.9603 0.8231
O 1.5718 -1.2573 1.4889
C 0.0341 0.4565 0.7462
N 0.4125 1.2496 1.8977
C 0.6198 1.1078 -0.5223
C -0.0533 2.4442 -0.8111
C -1.5655 2.2657 -0.8802
C -2.0755 1.6337 0.4090
N -1.4204 0.3653 0.7358
H 2.4871 -2.6204 -0.6348
H 2.0146 -4.2721 -1.0416
H 1.3694 -2.9204 -1.9786
H 0.7864 -3.4470 0.9798
H -0.3374 -3.7662 -0.3582
H -0.0487 0.8628 2.7124
H 1.4085 1.1553 2.0527
H 0.4608 0.4254 -1.3612
H 1.6979 1.2288 -0.3957
H 0.3311 2.8539 -1.7458
H 0.1918 3.1488 -0.0156
H -2.0595 3.2250 -1.0437
H -1.8212 1.6201 -1.7264
H -1.9078 2.3196 1.2392
H -3.1461 1.4400 0.3537
H -1.6931 -0.3450 0.0692

Frequencies (harmonic, cm-1): 40, 61, 98, 118, 188, 206, 232, 243, 264, 321, 327, 350, 381, 429, 449, 495, 517, 533, 698, 752, 772, 803, 830, 849, 866, 890, 908, 916, 960, 973, 1026, 1049, 1064, 1079, 1113, 1128, 1130, 1190, 1205, 1207, 1252, 1278, 1299, 1337, 1345, 1351, 1371, 1380, 1392, 1401, 1405, 1428, 1480, 1487, 1492, 1495, 1502, 1503, 1508, 1515, 1651, 1788, 3015, 3029, 3047, 3050, 3056, 3076, 3077, 3088, 3098, 3106, 3126, 3135, 3155, 3497, 3542, 3583
Zero-point energy: 652 kJ/mol
Entropy at 298.15 K (vibrations below 60 cm^-1 counted as 60): 454.5 J/(mol K)
Rotational constants (GHz): 1.714, 0.580, 0.551

**CCC1=CCC[C@@H]1CO, C8H14O**

23
CCC1=CCC[C@@H]1CO C8H14O
C -0.3199 1.6872 2.3534
C -0.9631 1.1362 1.0905
C -0.1944 0.0333 0.4325
C 0.9966 -0.4621 0.7885
C 1.4588 -1.5711 -0.1181
C 0.2088 -1.8703 -0.9677
C -0.7039 -0.6356 -0.8270
C -0.6093 0.3094 -2.0225
O 0.7186 0.7421 -2.2650
H 0.6602 2.1135 2.1415
H -0.1900 0.9022 3.0972
H -0.9375 2.4690 2.7916
H -1.9670 0.7650 1.3174
H -1.1127 1.9467 0.3701
H 1.5789 -0.1135 1.6306
H 1.7963 -2.4438 0.4419
H 2.2981 -1.2457 -0.7364
H -0.3027 -2.7435 -0.5643
H 0.4540 -2.0758 -2.0084
H -1.7554 -0.9196 -0.7226
H -1.2736 1.1679 -1.8771
H -0.9266 -0.2082 -2.9268
H 1.0861 1.0167 -1.4193

Frequencies (harmonic, cm-1): 70, 92, 129, 192, 209, 225, 277, 301, 372, 406, 479, 563, 643, 740, 764, 796, 846, 867, 907, 936, 976, 1000, 1015, 1043, 1086, 1100, 1104, 1119, 1158, 1184, 1205, 1247, 1282, 1295, 1298, 1331, 1336, 1351, 1384, 1403, 1420, 1431, 1484, 1486, 1506, 1507, 1514, 1519, 1695, 3003, 3014, 3029, 3039, 3042, 3042, 3061, 3078, 3093, 3114, 3116, 3123, 3192, 3787
Zero-point energy: 544 kJ/mol
Entropy at 298.15 K (vibrations below 60 cm^-1 counted as 60): 399.1 J/(mol K)
Rotational constants (GHz): 2.240, 1.292, 1.033

**NC(=O)[C@@H](O)CC(=O)CCCl, C6H10ClNO3**

21
NC(=O)[C@@H](O)CC(=O)CCCl C6H10ClNO3
N 0.3631 0.3939 -3.0964
C 0.8885 0.2762 -1.8618
O 1.5079 -0.6976 -1.4676
C 0.6854 1.5067 -0.9706
O -0.4784 2.2300 -1.3162
C 0.7079 1.0743 0.4891
C -0.3634 0.0448 0.7630
O -1.4382 0.0946 0.1907
C -0.0453 -1.0347 1.7594
C -1.2241 -1.9446 2.0145
Cl -0.7904 -3.1850 3.2227
H -0.2418 1.1688 -3.2968
H 0.4159 -0.3895 -3.7203
H 1.5271 2.1747 -1.1588
H -1.2165 1.6998 -0.9850
H 1.6843 0.6717 0.7480
H 0.5150 1.9445 1.1202
H 0.8040 -1.5963 1.3627
H 0.2998 -0.5689 2.6853
H -2.0761 -1.3990 2.4059
H -1.5249 -2.4647 1.1118

Frequencies (harmonic, cm-1): 21, 56, 67, 93, 102, 115, 200, 262, 294, 345, 349, 360, 438, 476, 519, 528, 605, 665, 698, 737, 754, 788, 847, 887, 916, 1002, 1054, 1066, 1100, 1110, 1124, 1161, 1232, 1275, 1291, 1310, 1317, 1370, 1410, 1413, 1448, 1460, 1462, 1500, 1610, 1745, 1759, 3044, 3058, 3073, 3086, 3110, 3130, 3173, 3601, 3711, 3742
Zero-point energy: 437 kJ/mol
Entropy at 298.15 K (vibrations below 60 cm^-1 counted as 60): 463.0 J/(mol K)
Rotational constants (GHz): 2.039, 0.402, 0.378